# Enthalpies of homolysis, computed (gas phase, 298.15 K, from a machine-learned potential, ±1.9 kJ/mol)

## OCCc1nnco1

bond	radicals formed	enthalpy of homolysis (kJ/mol)
C-O	hydroxyl radical, [OH] + [CH2]Cc1nnco1	406.5
C-C	[CH2]O + [CH2]c1nnco1	332.9
C-C	[CH2]CO + [c]1nnco1	494.8
O-H	[O]CCc1nnco1 + hydrogen atom, [H]	451.5
C-H	O[CH]Cc1nnco1 + hydrogen atom, [H]	399.4
C-H	OC[CH]c1nnco1 + hydrogen atom, [H]	384.4
C-H	OCCc1nn[c]o1 + hydrogen atom, [H]	507.0

## COCC#CCC(C)C

bond	radicals formed	enthalpy of homolysis (kJ/mol)
C-O	methyl radical, [CH3] + CC(C)CC#CC[O]	353.6
C-O	methoxy radical, C[O] + [CH2]C#CCC(C)C	301.5
C-C	[CH2]OC + [C]#CCC(C)C	497.9
C-C	[C]#CCOC + [CH2]C(C)C	524.4
C-C	[CH2]C#CCOC + isopropyl radical, C[CH]C	324.4
C-C	C[CH]CC#CCOC + methyl radical, [CH3]	376.5
C-H	[CH2]OCC#CCC(C)C + hydrogen atom, [H]	404.4
C-H	CO[CH]C#CCC(C)C + hydrogen atom, [H]	357.3
C-H	COCC#C[CH]C(C)C + hydrogen atom, [H]	374.6
C-H	COCC#CC[C](C)C + hydrogen atom, [H]	409.5
C-H	[CH2]C(C)CC#CCOC + hydrogen atom, [H]	426.0

## CSCC#CCC#N

bond	radicals formed	enthalpy of homolysis (kJ/mol)
C-S	methyl radical, [CH3] + N#CCC#CC[S]	315.9
C-S	C[S] + [CH2]C#CCC#N	257.1
C-C	[CH2]SC + [C]#CCC#N	491.9
C-C	[C]#CCSC + [CH2]C#N	477.7
C-C	[CH2]C#CCSC + [C]#N	440.6
C-H	[CH2]SCC#CCC#N + hydrogen atom, [H]	396.8
C-H	CS[CH]C#CCC#N + hydrogen atom, [H]	344.4
C-H	CSCC#C[CH]C#N + hydrogen atom, [H]	347.6